**Geometry (calculated, gas phase, Å, at the energy minimum)**

12
C3H5ClO3
H -0.716 0.958 -1.057
H -2.164 -1.253 0.424
H 2.048 0.123 1.483
H 0.877 1.453 1.469
Cl 2.232 1.470 -0.448
O -2.446 -0.715 -0.330
C 0.260 -0.276 0.397
C -0.352 -0.071 -0.973
H 0.406 -0.225 -1.741
C 1.343 0.674 0.870
O -0.127 -1.136 1.152
O -1.362 -1.001 -1.245

Structure: O=C(CCl)COO

12
C3H4ClNO3
C 0.066 0.247 0.973
O 1.482 -0.306 -1.282
C -0.278 1.530 0.245
H 0.578 1.855 -0.338
O 0.069 -1.819 -1.940
Cl -1.641 1.306 -0.875
H -1.099 -1.382 0.144
H -0.546 2.280 0.980
C -0.060 -1.087 0.256
N 0.535 -1.062 -1.111
H 0.489 -1.837 0.819
O 0.405 0.274 2.129

Structure: O=C(CCl)C[N+](=O)[O-]

23
C10H8ClF3O
H -2.430 1.520 -0.318
F -2.980 -1.287 -2.982
F -3.713 -1.446 -0.966
C -1.574 0.890 -0.512
H 1.483 -1.355 -1.232
C 0.782 0.420 -0.250
C -3.065 -0.636 -1.817
C -1.714 -0.251 -1.291
H 1.977 -0.712 3.506
C -0.615 -1.064 -1.551
C 1.530 -0.130 2.708
C 2.135 0.747 0.331
C 0.625 -0.727 -1.030
C -0.328 1.222 0.006
O 3.330 -0.995 1.451
C 2.439 -0.179 1.491
H -0.728 -1.946 -2.164
H 2.922 0.603 -0.405
H 2.153 1.780 0.677
Cl 1.285 1.534 3.296
H -0.218 2.110 0.613
F -3.848 0.430 -2.010
H 0.550 -0.526 2.450

Structure: O=C(CCl)Cc1ccc(C(F)(F)F)cc1

17
C6H9FO
H 0.573 2.055 -0.758
C 1.502 -1.719 1.573
H -0.054 0.545 1.136
H -0.002 1.674 -2.441
H -1.796 2.025 0.068
H 1.454 -2.807 1.543
C 0.888 -1.162 0.302
H -1.095 -0.829 0.939
F 0.842 -1.276 2.704
C -0.169 1.576 -1.380
C -0.772 0.299 -0.876
H -1.010 -0.440 -1.628
H 2.543 -1.406 1.629
C -1.590 1.558 -0.883
H -2.381 1.645 -1.612
C -0.309 -0.256 0.437
O 1.378 -1.482 -0.755

Structure: O=C(CF)CC1CC1

15
C5H7FO2
C 0.973 -0.296 -0.545
H 3.104 -0.415 -0.528
C 2.340 0.353 -0.642
C 0.077 0.122 0.590
H 0.607 -0.059 1.529
H -1.186 -1.681 0.592
H -2.348 1.005 -0.444
H 2.443 0.820 -1.620
O -2.248 -0.039 1.406
C -2.424 0.013 -0.015
C -1.236 -0.599 0.568
O 0.666 -1.123 -1.372
F 2.523 1.311 0.335
H -3.215 -0.615 -0.401
H -0.075 1.202 0.546

Structure: O=C(CF)C[C@@H]1CO1

13
C4H6ClFO
C 0.872 1.721 -0.658
H 1.304 2.395 0.080
H -1.948 -1.253 0.264
F 1.886 1.001 -1.254
C 0.111 -0.670 -0.025
Cl -0.659 -3.183 0.613
H -1.011 -1.161 1.755
O -1.078 1.316 0.588
H 0.172 -0.974 -1.072
H 0.356 2.303 -1.420
H 1.096 -0.881 0.395
C -0.130 0.815 0.029
C -0.973 -1.429 0.704

Structure: O=C(CF)CCCl